# Enthalpies of homolysis (calculated, isolated molecules, 298.15 K, some bonds left out, ±0.02 eV)

## C1=CN(C2CCC2)C=CN1

bond: radicals formed; enthalpy of homolysis (eV)
- C-H: [CH]1CCC1N1C=CNC=C1 + hydrogen atom, [H]; 4.403
- C-H: [CH]1CC(N2C=CNC=C2)C1 + hydrogen atom, [H]; 4.352
- C-H: [C]1=CN(C2CCC2)C=CN1 + hydrogen atom, [H]; 4.297
- C-H: [C]1=CNC=CN1C1CCC1 + hydrogen atom, [H]; 4.292
- C-H: C1=CN([C]2CCC2)C=CN1 + hydrogen atom, [H]; 3.915
- N-H: C1=CN(C2CCC2)C=C[N]1 + hydrogen atom, [H]; 2.691
- C-N: C1=CNC=C[N]1 + [CH]1CCC1; 2.184

## COP(=O)(OC)OCCCS

- O-P: CO[P](=O)OC + [O]CCCS; 4.938
- O-P: methoxy radical, C[O] + CO[P](=O)OCCCS; 4.911
- C-H: [CH2]OP(=O)(OC)OCCCS + hydrogen atom, [H]; 4.335
- C-H: COP(=O)(OC)OC[CH]CS + hydrogen atom, [H]; 4.279
- C-H: COP(=O)(OC)O[CH]CCS + hydrogen atom, [H]; 4.268
- C-H: COP(=O)(OC)OCC[CH]S + hydrogen atom, [H]; 4.147
- C-O: COP([O])(=O)OC + [CH2]CCS; 4.058
- C-O: methyl radical, [CH3] + COP([O])(=O)OCCCS; 3.959
- C-C: [CH2]OP(=O)(OC)OC + [CH2]CS; 3.941
- S-H: COP(=O)(OC)OCCC[S] + hydrogen atom, [H]; 3.783
- C-C: [CH2]COP(=O)(OC)OC + [CH2]S; 3.733
- C-S: [CH2]CCOP(=O)(OC)OC + sulfanyl radical, [SH]; 3.298

## CC(=O)NCCCCCC(C)(C)C

- C-H: [CH2]C(C)(C)CCCCCNC(C)=O + hydrogen atom, [H]; 4.407
- C-H: CC(=O)NC[CH]CCCC(C)(C)C + hydrogen atom, [H]; 4.297
- C-H: CC(=O)NCC[CH]CCC(C)(C)C + hydrogen atom, [H]; 4.293
- C-H: CC(=O)NCCCC[CH]C(C)(C)C + hydrogen atom, [H]; 4.277
- C-H: [CH2]C(=O)NCCCCCC(C)(C)C + hydrogen atom, [H]; 4.269
- C-H: CC(=O)NCCC[CH]CC(C)(C)C + hydrogen atom, [H]; 4.241
- C-N: acetyl radical, C[C]=O + CC(C)(C)CCCCC[NH]; 4.220
- C-N: CC([NH])=O + [CH2]CCCCC(C)(C)C; 4.177
- C-H: CC(=O)N[CH]CCCCC(C)(C)C + hydrogen atom, [H]; 4.109
- C-C: [CH2]CNC(C)=O + [CH2]CCC(C)(C)C; 3.920
- C-C: [CH2]CCCNC(C)=O + [CH2]C(C)(C)C; 3.869
- C-C: [CH2]CCNC(C)=O + [CH2]CC(C)(C)C; 3.851
- C-C: methyl radical, [CH3] + CC(C)(C)CCCCCN[C]=O; 3.824
- C-C: C[C](C)CCCCCNC(C)=O + methyl radical, [CH3]; 3.789
- C-C: [CH2]CCCCNC(C)=O + tert-butyl radical, C[C](C)C; 3.741
- C-C: [CH2]NC(C)=O + [CH2]CCCC(C)(C)C; 3.632